Calculated positions (Å), molecules relaxed and distorted. Atoms in the order of the SMILES, hydrogens last

## O=P(O)(O)CCCCC1CC1

1.026 eV higher:
26
positions
O 0.502 -4.198 -0.480
P 0.088 -3.633 0.805
O -1.479 -3.754 1.072
O 0.773 -4.328 2.063
C 0.405 -1.906 1.108
C -0.232 -0.996 0.060
C 0.063 0.473 0.326
C -0.565 1.394 -0.711
C -0.291 2.848 -0.437
C -0.286 3.833 -1.568
C 1.006 3.449 -0.896
H -1.882 -4.347 0.432
H 1.175 -5.163 1.811
H 1.489 -1.787 1.118
H 0.042 -1.668 2.110
H -1.313 -1.155 0.049
H 0.137 -1.275 -0.929
H 1.144 0.634 0.344
H -0.307 0.742 1.320
H -0.178 1.141 -1.703
H -1.645 1.222 -0.746
H -0.674 3.215 0.508
H -0.674 4.823 -1.390
H -0.518 3.331 -2.859
H 1.486 4.183 -0.267
H 1.682 2.807 -1.442

Relaxed:
26
positions
O 0.502 -4.198 -0.480
P 0.088 -3.633 0.805
O -1.479 -3.754 1.072
O 0.773 -4.328 2.063
C 0.405 -1.906 1.108
C -0.232 -0.996 0.060
C 0.063 0.473 0.326
C -0.565 1.394 -0.711
C -0.291 2.848 -0.437
C -0.286 3.833 -1.568
C 1.006 3.449 -0.896
H -1.882 -4.347 0.432
H 1.175 -5.163 1.811
H 1.489 -1.787 1.118
H 0.042 -1.668 2.110
H -1.313 -1.155 0.049
H 0.137 -1.275 -0.929
H 1.144 0.634 0.344
H -0.307 0.742 1.320
H -0.178 1.141 -1.703
H -1.645 1.222 -0.746
H -0.674 3.215 0.508
H -0.674 4.823 -1.390
H -0.465 3.445 -2.560
H 1.486 4.183 -0.267
H 1.682 2.807 -1.442

## N/N=C\C=C\c1ccc([N+](=O)[O-])cc1

Relaxed:
23
positions
N -2.654 -2.441 -2.990
N -3.197 -1.175 -3.051
C -2.649 -0.256 -2.336
C -1.494 -0.391 -1.468
C -1.102 0.610 -0.659
C 0.059 0.605 0.230
C 1.023 -0.414 0.213
C 2.099 -0.387 1.081
C 2.213 0.672 1.971
N 3.353 0.702 2.894
O 3.427 1.644 3.670
O 4.156 -0.217 2.832
C 1.289 1.702 2.013
C 0.216 1.659 1.135
H -2.370 -2.725 -2.061
H -3.328 -3.092 -3.361
H -3.103 0.724 -2.424
H -0.926 -1.311 -1.509
H -1.701 1.515 -0.639
H 0.940 -1.228 -0.491
H 2.850 -1.162 1.078
H 1.417 2.509 2.717
H -0.516 2.455 1.152

1.738 eV higher:
23
positions
N -2.669 -2.468 -3.050
N -3.172 -1.194 -3.010
C -2.542 -0.330 -2.371
C -1.505 -0.429 -1.473
C -1.092 0.558 -0.653
C 0.142 0.564 0.176
C 0.996 -0.403 0.241
C 2.085 -0.355 1.018
C 2.269 0.668 1.970
N 3.336 0.716 2.849
O 3.449 1.668 3.681
O 4.189 -0.203 2.875
C 1.315 1.709 1.962
C 0.232 1.618 1.076
H -2.394 -2.680 -1.984
H -3.367 -3.048 -3.334
H -3.082 0.701 -2.368
H -0.870 -1.267 -1.559
H -1.683 1.571 -0.653
H 0.967 -1.266 -0.431
H 2.841 -1.095 1.055
H 1.394 2.466 2.644
H -0.464 2.467 1.085

## NC(=O)/C(Cc1ccc(F)cc1)=N\O

0.421 eV higher:
23
positions
N 2.996 -0.762 -0.081
C 1.919 -0.624 -0.972
O 1.486 -1.594 -1.547
C 1.246 0.730 -1.070
C -0.211 0.681 -1.452
C -1.054 0.102 -0.270
C -1.455 0.930 0.768
C -2.211 0.477 1.846
C -2.553 -0.856 1.818
F -3.290 -1.328 2.865
C -2.160 -1.729 0.841
C -1.441 -1.246 -0.258
N 1.659 1.869 -0.888
O 3.043 1.892 -0.519
H 3.437 -1.631 -0.092
H 3.444 0.063 0.249
H -0.316 0.022 -2.309
H -0.526 1.684 -1.682
H -1.198 2.000 0.710
H -2.535 1.116 2.585
H -2.455 -2.745 0.870
H -1.094 -1.921 -1.031
H 3.279 2.843 -0.445

Relaxed:
23
positions
N 2.978 -0.742 -0.113
C 1.918 -0.641 -0.939
O 1.454 -1.584 -1.555
C 1.229 0.704 -1.051
C -0.226 0.648 -1.425
C -1.060 0.111 -0.285
C -1.451 0.960 0.749
C -2.204 0.487 1.818
C -2.551 -0.851 1.835
F -3.280 -1.318 2.864
C -2.176 -1.724 0.831
C -1.425 -1.233 -0.230
N 1.719 1.875 -0.889
O 3.075 1.885 -0.521
H 3.442 -1.632 -0.076
H 3.435 0.084 0.226
H -0.333 0.007 -2.297
H -0.542 1.657 -1.682
H -1.168 2.004 0.718
H -2.520 1.135 2.622
H -2.468 -2.762 0.887
H -1.106 -1.900 -1.018
H 3.259 2.826 -0.469

## FCCOCOCBr

0.532 eV higher:
16
positions
F 0.421 -1.743 -2.688
C -0.666 -1.192 -2.100
C -0.225 -0.053 -1.281
O 0.599 -0.518 -0.189
C 1.127 0.545 0.475
O 0.126 1.366 1.210
C -0.495 0.677 2.223
Br 0.707 0.368 3.781
H -1.421 -0.912 -2.803
H -0.986 -2.060 -1.391
H -1.117 0.560 -0.875
H 0.290 0.696 -1.924
H 1.773 0.026 1.161
H 1.659 1.259 -0.124
H -1.313 1.257 2.680
H -0.794 -0.298 1.887

Relaxed:
16
positions
F 0.416 -1.756 -2.750
C -0.663 -1.216 -2.075
C -0.231 -0.027 -1.271
O 0.555 -0.480 -0.183
C 1.164 0.550 0.520
O 0.236 1.350 1.230
C -0.438 0.674 2.222
Br 0.694 0.318 3.798
H -1.407 -0.917 -2.814
H -1.074 -1.988 -1.427
H -1.118 0.506 -0.912
H 0.352 0.655 -1.897
H 1.862 0.083 1.213
H 1.672 1.247 -0.148
H -1.235 1.308 2.584
H -0.788 -0.305 1.909

## C=CCC(=O)/C=C(/O)OC(C)=O

Relaxed:
22
positions
C -0.772 -1.456 3.555
C -1.346 -0.874 2.504
C -0.939 0.457 1.946
C -0.457 0.337 0.510
O -1.072 0.872 -0.399
C 0.752 -0.459 0.324
C 1.294 -0.714 -0.877
O 2.362 -1.507 -1.014
O 0.798 -0.284 -2.064
C 0.761 1.100 -2.284
C -0.204 1.407 -3.376
O 1.457 1.853 -1.684
H -1.101 -2.421 3.912
H 0.038 -0.976 4.090
H -2.158 -1.380 1.991
H -1.778 1.151 1.940
H -0.134 0.877 2.553
H 1.232 -0.895 1.185
H 2.611 -1.510 -1.943
H -1.204 1.308 -2.958
H -0.098 0.694 -4.189
H -0.043 2.419 -3.725

8.403 eV higher:
22
positions
C -0.849 -1.454 3.629
C -1.387 -0.958 2.487
C -1.037 0.534 1.878
C -0.553 0.416 0.556
O -1.102 1.025 -0.526
C 0.811 -0.452 0.308
C 1.344 -0.839 -0.898
O 2.220 -1.491 -0.946
O 0.873 -0.215 -2.107
C 0.748 1.106 -2.313
C -0.279 1.498 -3.464
O 1.545 1.920 -1.638
H -1.225 -2.154 3.847
H 0.051 -1.004 3.952
H -2.082 -1.405 2.022
H -1.819 1.094 1.987
H -0.075 0.906 2.508
H 1.286 -0.923 1.118
H 2.598 -1.521 -1.965
H -1.168 1.324 -2.893
H -0.216 0.661 -4.043
H -0.146 2.434 -3.749

## O=CC[C@@H](C[C@H]1CO1)C(F)F

Relaxed:
21
positions
O -2.790 0.876 0.744
C -2.745 -0.331 0.755
C -1.650 -1.150 0.133
C -0.532 -0.307 -0.462
C 0.346 0.322 0.623
C 1.234 1.408 0.097
C 2.572 1.639 0.634
O 2.399 0.987 -0.629
C 0.302 -1.137 -1.413
F 0.784 -2.241 -0.771
F -0.478 -1.593 -2.435
H -3.550 -0.913 1.236
H -1.268 -1.839 0.890
H -2.119 -1.780 -0.628
H -0.979 0.493 -1.057
H -0.302 0.755 1.385
H 0.955 -0.451 1.096
H 0.725 2.248 -0.363
H 2.936 0.998 1.427
H 3.010 2.627 0.577
H 1.147 -0.605 -1.840

2.450 eV higher:
21
positions
O -2.790 0.876 0.744
C -2.745 -0.331 0.755
C -1.650 -1.150 0.133
C -0.532 -0.307 -0.462
C 0.346 0.322 0.623
C 1.388 1.157 0.236
C 2.572 1.639 0.634
O 2.399 0.987 -0.629
C 0.302 -1.137 -1.413
F 0.784 -2.241 -0.771
F -0.478 -1.593 -2.435
H -3.550 -0.913 1.236
H -1.268 -1.839 0.890
H -2.119 -1.780 -0.628
H -0.979 0.493 -1.057
H -0.302 0.755 1.385
H 0.955 -0.451 1.096
H 0.725 2.248 -0.363
H 2.936 0.998 1.427
H 3.010 2.627 0.577
H 1.147 -0.605 -1.840